Reaction energies (calculated, isolated molecules, 298.15 K, machine-learned potential, ±0.5 kcal/mol)

reaction	type	ΔH (kcal/mol)
C=CC(=C)CCl + methane, C = propene, C=CC + C=CCCl	exchange of groups with methane	8.1
CC1(CCl)OCCO1 + water, O = CC1(CO)OCCO1 + hydrogen chloride, Cl	exchange of chlorine for hydroxyl	4.2